Enthalpies of isomers of C6H11N, computed (gas phase, 298.15 K, ±0.7 kJ/mol):

| isomer | enthalpy above the lowest of these (kJ/mol) |
| --- | --- |
| C=C(C)[C@@H]1C[C@H]1N | 0 |
| C=C(C)[C@@H]1C[C@@H]1N | 6 |